Calculated enthalpies of isomers (isolated molecules, 298.15 K):

C8H8FO4P (±0.01 eV)

isomer	relative enthalpy (eV)
O=P(O)(O)O/C=C/c1ccc(F)cc1	0.025
O=P(O)(O)O/C=C\c1ccc(F)cc1	0.000

C11H19BrO2S2 (±0.011 eV)

isomer	relative enthalpy (eV)
CS(=O)(=O)C[C@]12CCCC[C@]1(Br)SCCC2	0.013
CS(=O)(=O)C[C@]12CCCC[C@@]1(Br)SCCC2	0.000

C3H6N2S (±0.013 eV)

isomer	relative enthalpy (eV)
SC1=NNCC1	0.884
CSCN=C=N	0.673
N#CCNCS	0.456
N#CCSCN	0.271
NCCN=C=S	0.205
C=CNC(N)=S	0.000

C6H8OS (±0.016 eV)

isomer	relative enthalpy (eV)
CCc1cocc1S	0.532
COc1cscc1C	0.385
Cc1cscc1CO	0.046
CCc1cscc1O	0.000

C7H16O3SSi (±0.01 eV)

isomer	relative enthalpy (eV)
C[Si](C)(C)/C=C\OCS(C)(=O)=O	0.018
C[Si](C)(C)/C=C/OCS(C)(=O)=O	0.000

C7H8FNOS (±0.009 eV)

isomer	relative enthalpy (eV)
O/N=C(/CCF)c1cccs1	0.066
O/N=C(\CCF)c1cccs1	0.000

C12H12O (±0.01 eV)

isomer	relative enthalpy (eV)
CC#C[C@H](O)/C=C\c1ccccc1	0.085
CC#C[C@H](O)/C=C/c1ccccc1	0.000

C3H5FN2O2 (±0.008 eV)

isomer	relative enthalpy (eV)
C/N=C(\CF)[N+](=O)[O-]	0.099
C/N=C(/CF)[N+](=O)[O-]	0.000